# Electron affinities of radicals, calculated (gas phase, 298.15 K, from a machine-learned potential, ±0.6 kcal/mol)

| radical | anion | electron affinity (kcal/mol) |
| --- | --- | --- |
| COC(=O)c1nc(C([NH])=O)cs1 | COC(=O)c1nc(C([NH-])=O)cs1 | 74.1 |
| [CH2]C(=O)Oc1csc(C(=O)OC)n1 | [CH2-]C(=O)Oc1csc(C(=O)OC)n1 | 56.0 |
| [CH2]S(=O)(=O)c1csc(C(=O)OC)n1 | [CH2-]S(=O)(=O)c1csc(C(=O)OC)n1 | 60.4 |